Bonds broken and formed (calculated, isolated molecules, 298.15 K, bond dissociation enthalpies in kJ/mol, ±2 kJ/mol):

C#Cc1coc(CC)n1 + chlorine, ClCl -> chloromethane, CCl + C#Cc1coc(CCl)n1
Broken: C-C in C#Cc1coc(CC)n1 328.5, Cl-Cl in chlorine, ClCl 242.0
Formed: C-Cl in chloromethane, CCl 349.7, C-Cl in C#Cc1coc(CCl)n1 289.7
ΔH = 570.5 - 639.4 = -68.9 kJ/mol

CC(C)(C)c1c[nH]c(C(F)(F)F)n1 + hydrogen, [H][H] -> CC(C)c1c[nH]c(C(F)(F)F)n1 + methane, C
Broken: C-C in CC(C)(C)c1c[nH]c(C(F)(F)F)n1 326.0, H-H in hydrogen, [H][H] 435.4
Formed: C-H in CC(C)c1c[nH]c(C(F)(F)F)n1 364.7, C-H in methane, C 438.0
ΔH = 761.4 - 802.7 = -41.3 kJ/mol

O=C(O)CNC(=O)c1cccc(S)c1 + ammonia, N -> Nc1cccc(S)c1 + O=CNCC(=O)O
Broken: C-C in O=C(O)CNC(=O)c1cccc(S)c1 427.7, N-H in ammonia, N 448.6
Formed: C-N in Nc1cccc(S)c1 436.2, C-H in O=CNCC(=O)O 397.6
ΔH = 876.3 - 833.8 = 42.5 kJ/mol